# Bond dissociation enthalpy by substituent (computed, isolated molecules, 298.15 K, from a machine-learned potential, ±0.02 eV)

substituent: molecule | product | bond dissociation enthalpy (eV)
- silyl: CC(=O)OC(C#N)C[SiH3] | CC(=O)O[C](C#N)C[SiH3] + [H] | 3.912
- chloromethyl: CC(=O)OC(C#N)CCCl | CC(=O)O[C](C#N)CCCl + [H] | 4.040
- vinyl: C=CCC(C#N)OC(C)=O | C=CC[C](C#N)OC(C)=O + [H] | 4.028
- dimethylamino: CC(=O)OC(C#N)CN(C)C | CC(=O)O[C](C#N)CN(C)C + [H] | 3.955
- tert-butyl: CC(=O)OC(C#N)CC(C)(C)C | CC(=O)O[C](C#N)CC(C)(C)C + [H] | 3.927
- H: CC(=O)OC(C)C#N | C[C](C#N)OC(C)=O + [H] | 3.994
- difluoromethyl: CC(=O)OC(C#N)CC(F)F | CC(=O)O[C](C#N)CC(F)F + [H] | 4.012

- methylsulfinyl: CC(=O)NCNC(=O)CS(C)=O | CC(=O)NC[NH] + CS(=O)C[C]=O | 4.454
- hydroxy: CC(=O)NCNC(=O)CO | CC(=O)NC[NH] + O=[C]CO | 4.399
- nitrosooxy: CC(=O)NCNC(=O)CON=O | CC(=O)NC[NH] + O=[C]CON=O | 4.401
- 2-thienyl: CC(=O)NCNC(=O)Cc1cccs1 | CC(=O)NC[NH] + O=[C]Cc1cccs1 | 4.377
- H: CC(=O)NCNC(C)=O | C[C]=O + CC(=O)NC[NH] | 4.290
- methylthio: CSCC(=O)NCNC(C)=O | CSC[C]=O + CC(=O)NC[NH] | 4.393
- amino: CC(=O)NCNC(=O)CN | CC(=O)NC[NH] + NC[C]=O | 4.325
- formyl: CC(=O)NCNC(=O)CC=O | CC(=O)NC[NH] + O=[C]CC=O | 4.375
- trifluoromethyl: CC(=O)NCNC(=O)CC(F)(F)F | CC(=O)NC[NH] + O=[C]CC(F)(F)F | 4.362
- methylsulfonyl: CC(=O)NCNC(=O)CS(C)(=O)=O | CC(=O)NC[NH] + CS(=O)(=O)C[C]=O | 4.435
- 4-cyanophenyl: CC(=O)NCNC(=O)Cc1ccc(C#N)cc1 | CC(=O)NC[NH] + N#Cc1ccc(C[C]=O)cc1 | 4.395
- 4-methoxyphenyl: COc1ccc(CC(=O)NCNC(C)=O)cc1 | COc1ccc(C[C]=O)cc1 + CC(=O)NC[NH] | 4.370
- bromo: CC(=O)NCNC(=O)CBr | CC(=O)NC[NH] + O=[C]CBr | 4.315
- acetamido: CC(=O)NCNC(=O)CNC(C)=O | CC(=O)NC[NH] + CC(=O)NC[C]=O | 4.476
- vinyl: C=CCC(=O)NCNC(C)=O | C=CC[C]=O + CC(=O)NC[NH] | 4.306
- methoxycarbonyl: COC(=O)CC(=O)NCNC(C)=O | COC(=O)C[C]=O + CC(=O)NC[NH] | 4.413
- 4-fluorophenyl: CC(=O)NCNC(=O)Cc1ccc(F)cc1 | CC(=O)NC[NH] + O=[C]Cc1ccc(F)cc1 | 4.382
- methylperoxy: COOCC(=O)NCNC(C)=O | COOC[C]=O + CC(=O)NC[NH] | 4.376
- ethyl: CCCC(=O)NCNC(C)=O | CCC[C]=O + CC(=O)NC[NH] | 4.315
- nitro: CC(=O)NCNC(=O)C[N+](=O)[O-] | CC(=O)NC[NH] + O=[C]C[N+](=O)[O-] | 4.411